Reaction energies, computed (isolated molecules, 298.15 K, ±0.02 eV)

reaction: heat of reaction (eV) | Gibbs energy of reaction (eV) | log10 K
O=CC1CN1C1CCC1 + hydrogen cyanide, C#N -> N#CC(O)C1CN1C1CCC1: -0.657 | -0.159 | 2.7
O=CC1CN1C1CCC1 + hydroxylamine, NO -> ON=CC1CN1C1CCC1 + water, O: -0.545 | -0.483 | 8.2
O=CC1CN1CF + methanol, CO -> COC(O)C1CN1CF: -0.611 | -0.045 | 0.8
O=CC1CN1CF + methylamine, CN -> CN=CC1CN1CF + water, O: -0.241 | -0.186 | 3.1
O=[N+]([O-])C1CN1Cl + chlorine, ClCl -> O=[N+]([O-])C1C(Cl)N1Cl + hydrogen chloride, Cl: -1.042 | -1.019 | 17.2
O=[N+]([O-])C1CN1Cl + chlorine, ClCl -> O=[N+]([O-])C1(Cl)CN1Cl + hydrogen chloride, Cl: -0.919 | -0.880 | 14.9
O=[N+]([O-])N1CC1 + chlorine, ClCl -> O=[N+]([O-])N1CC1Cl + hydrogen chloride, Cl: -1.151 | -1.132 | 19.1
OB(O)N1CC1 + chlorine, ClCl -> OB(O)N1CC1Cl + hydrogen chloride, Cl: -1.344 | -1.323 | 22.4
OCN1CC1C(F)(F)F -> O=CN1CC1C(F)(F)F + hydrogen, [H][H]: 0.507 | 0.129 | -2.2
OCN1CC1C(F)(F)F + chlorine, ClCl -> OCN1CC1(Cl)C(F)(F)F + hydrogen chloride, Cl: -1.119 | -1.067 | 18.0
ON1CC1 + chlorine, ClCl -> ON1CC1Cl + hydrogen chloride, Cl: -1.237 | -1.208 | 20.4
SC1CN1Br + chlorine, ClCl -> SC1(Cl)CN1Br + hydrogen chloride, Cl: -1.126 | -1.087 | 18.4
SC1CN1Br + chlorine, ClCl -> SC1C(Cl)N1Br + hydrogen chloride, Cl: -1.234 | -1.208 | 20.4
SN1CC1 + chlorine, ClCl -> SN1CC1Cl + hydrogen chloride, Cl: -1.251 | -1.236 | 20.9
c1cc(N2CC2)ccn1 + chlorine, ClCl -> ClC1CN1c1ccncc1 + hydrogen chloride, Cl: -1.250 | -1.233 | 20.8
c1cc(N2CC2)ccn1 + nitric acid, O[N+](=O)[O-] -> O=[N+]([O-])c1cnccc1N1CC1 + water, O: -1.108 | -1.033 | 17.5
c1ccc(N2CC2)cc1 + chlorine, ClCl -> Clc1cccc(N2CC2)c1 + hydrogen chloride, Cl: -1.286 | -1.267 | 21.4
c1ccc(N2CC2)cc1 + nitric acid, O[N+](=O)[O-] -> O=[N+]([O-])c1ccc(N2CC2)cc1 + water, O: -1.377 | -1.319 | 22.3
BrN1C=CCC1 + hydrogen, [H][H] -> BrN1CCCC1: -1.139 | -0.766 | 12.9
BrN1C=CCC1 + chlorine, ClCl -> ClC1C=CN(Br)C1 + hydrogen chloride, Cl: -1.274 | -1.263 | 21.3